Calculated proton affinities (gas phase, 298.15 K, from a machine-learned potential, ±3 kJ/mol):

CC(=O)Nc1cccc(OCOC(C)=O)c1

ion formed: atom, proton affinity (kJ/mol)
CC(=O)OCOc1cccc(NC(C)=[OH+])c1: O, 907
CC(=O)Nc1cccc(OCOC(C)=[OH+])c1: O, 901
CC(=O)Nc1cccc([OH+]COC(C)=O)c1: O, 831

CC(=O)COC(=O)c1cccc(C2CC2)c1

CC(=O)COC(=[OH+])c1cccc(C2CC2)c1: O, 881
CC(=O)C[OH+]C(=O)c1cccc(C2CC2)c1: O, 813

C=Cc1cccc(NCC(=O)O)c1

C=Cc1cccc([NH2+]CC(=O)O)c1: N, 908

CC(=O)OCSCCc1ccccc1

CC(=[OH+])OCSCCc1ccccc1: O, 873
CC(=O)OC[SH+]CCc1ccccc1: S, 862
CC(=O)[OH+]CSCCc1ccccc1: O, 816